Vibrations, calculated (gas phase, harmonic):

C(C[C@H]1CNc2nnsc21)C[C@@]12COCC[C@@H]1CCN2, C14H22N4OS:

Harmonic vibrations (cm^-1): 20, 36, 46, 86, 101, 116, 128, 157, 187, 208, 247, 253, 273, 298, 326, 342, 377, 387, 408, 432, 444, 473, 521, 550, 560, 583, 629, 635, 671, 685, 722, 728, 752, 768, 803, 815, 838, 859, 877, 879, 885, 908, 928, 945, 958, 989, 1009, 1024, 1032, 1048, 1053, 1058, 1074, 1084, 1091, 1115, 1129, 1146, 1156, 1166, 1190, 1200, 1204, 1214, 1237, 1242, 1252, 1256, 1262, 1272, 1292, 1306, 1319, 1328, 1334, 1337, 1344, 1356, 1364, 1372, 1374, 1388, 1390, 1395, 1409, 1423, 1471, 1483, 1486, 1490, 1492, 1495, 1501, 1506, 1510, 1516, 1529, 1550, 2979, 2982, 3015, 3018, 3029, 3032, 3041, 3043, 3045, 3063, 3066, 3072, 3079, 3085, 3085, 3094, 3101, 3108, 3109, 3110, 3519, 3583
Zero-point energy: 227.8 kcal/mol
Entropy at 298.15 K (vibrations below 60 cm^-1 counted as 60): 556.8 J/(mol K)
Rotational constants (GHz): 0.662, 0.188, 0.175

CC(C)(C)CC(O)(O)C1CC1, C9H18O2:

Harmonic vibrations (cm^-1): 60, 70, 116, 160, 225, 234, 272, 284, 287, 291, 312, 327, 365, 383, 390, 403, 422, 466, 496, 561, 640, 756, 786, 809, 841, 880, 893, 945, 950, 955, 962, 975, 1016, 1023, 1052, 1056, 1072, 1087, 1121, 1145, 1189, 1209, 1228, 1235, 1246, 1291, 1324, 1341, 1352, 1393, 1398, 1402, 1426, 1464, 1466, 1476, 1489, 1495, 1504, 1514, 1517, 1521, 1540, 3014, 3021, 3029, 3034, 3079, 3090, 3094, 3098, 3100, 3102, 3148, 3152, 3155, 3177, 3242, 3254, 3802, 3855
Zero-point energy: 163.8 kcal/mol
Entropy at 298.15 K (vibrations below 60 cm^-1 counted as 60): 452.9 J/(mol K)
Rotational constants (GHz): 2.100, 0.647, 0.624